Bonds broken and formed, computed (gas phase, 298.15 K, bond dissociation enthalpies in kcal/mol, from a machine-learned potential, ±0.5 kcal/mol)

N#CC1CNCSC1 + chlorine (ClCl) → hydrogen chloride (Cl) + N#CC1CNCSC1Cl; broken H-C in N#CC1CNCSC1 97.3, Cl-Cl in chlorine (ClCl) 57.8; formed H-Cl in hydrogen chloride (Cl) 103.0, C-Cl in N#CC1CNCSC1Cl 80.0; ΔH 155.1 - 183.0 = -27.9 kcal/mol

O=[N+]([O-])c1nccnn1 + bromine (BrBr) → hydrogen bromide (Br) + O=[N+]([O-])c1ncc(Br)nn1; broken H-C in O=[N+]([O-])c1nccnn1 111.1, Br-Br in bromine (BrBr) 46.0; formed H-Br in hydrogen bromide (Br) 87.2, C-Br in O=[N+]([O-])c1ncc(Br)nn1 77.1; ΔH 157.1 - 164.3 = -7.2 kcal/mol

Cc1cc(C=O)on1 + water (O) → O=Cc1cc(O)no1 + methane (C); broken C-C in Cc1cc(C=O)on1 111.2, O-H in water (O) 118.6; formed C-O in O=Cc1cc(O)no1 118.0, C-H in methane (C) 104.7; ΔH 229.8 - 222.7 = 7.1 kcal/mol